Vibrations (computed, isolated molecules, harmonic):

CN[C@H]1OCC[C@H]2COC[C@H](Cl)[C@@H]21, C9H16ClNO2:

Frequencies (harmonic, cm-1): 52, 74, 100, 141, 161, 172, 214, 264, 306, 322, 332, 382, 387, 427, 437, 505, 531, 574, 615, 648, 720, 770, 860, 903, 925, 958, 981, 983, 1005, 1025, 1049, 1078, 1085, 1116, 1125, 1145, 1159, 1170, 1180, 1190, 1219, 1232, 1264, 1270, 1283, 1307, 1323, 1331, 1335, 1341, 1374, 1385, 1393, 1398, 1408, 1419, 1422, 1460, 1483, 1499, 1505, 1506, 1512, 1513, 1535, 2983, 3000, 3011, 3016, 3019, 3023, 3028, 3032, 3080, 3093, 3095, 3106, 3119, 3129, 3141, 3523
Zero-point energy: 665.1 kJ/mol
Entropy at 298.15 K (vibrations below 60 cm^-1 counted as 60): 458.0 J/(mol K)
Rotational constants (GHz): 0.866, 0.648, 0.449

CN[C@H]1OCC[C@H]2COC[C@@H](Cl)[C@H]21, C9H16ClNO2:

Frequencies (harmonic, cm-1): 84, 111, 122, 135, 178, 186, 226, 237, 303, 312, 328, 377, 383, 440, 488, 528, 559, 608, 650, 759, 786, 804, 820, 858, 901, 918, 958, 976, 983, 1013, 1033, 1072, 1097, 1105, 1124, 1135, 1158, 1170, 1172, 1211, 1220, 1254, 1274, 1281, 1289, 1304, 1317, 1332, 1342, 1362, 1372, 1382, 1390, 1400, 1412, 1416, 1427, 1458, 1489, 1490, 1499, 1504, 1507, 1516, 1538, 2956, 2961, 2969, 2974, 2996, 3011, 3025, 3043, 3094, 3098, 3099, 3106, 3116, 3126, 3128, 3514
Zero-point energy: 665.7 kJ/mol
Entropy at 298.15 K (vibrations below 60 cm^-1 counted as 60): 446.8 J/(mol K)
Rotational constants (GHz): 1.042, 0.609, 0.515